**Electron affinities of radicals (calculated, gas phase, 298.15 K, ±0.5 kcal/mol)**

radical: anion; electron affinity (kcal/mol)
CC(C)(C)CC(=O)NC[NH]: CC(C)(C)CC(=O)NC[NH-]; 33.6
CC(C)(C)[CH]C(=O)NCN: CC(C)(C)[CH-]C(=O)NCN; 38.7
CC(C)(C)[CH]C(=O)NCCc1ccccc1: CC(C)(C)[CH-]C(=O)NCCc1ccccc1; 39.1
CC(C)(C)CC(=O)N[CH]C#N: CC(C)(C)CC(=O)N[CH-]C#N; 39.3
CC(C)(C)[CH]C(=O)NCS: CC(C)(C)[CH-]C(=O)NCS; 43.0
CC(=O)OCNC(=O)[CH]c1ccccc1: CC(=O)OCNC(=O)[CH-]c1ccccc1; 43.0
CC(C)(C)[CH]C(=O)NCF: CC(C)(C)[CH-]C(=O)NCF; 43.2
CC(C)(C)[CH]C(=O)NCO: CC(C)(C)[CH-]C(=O)NCO; 43.5
CC(=O)OCNC(=O)[CH]c1ccc(C)cc1: CC(=O)OCNC(=O)[CH-]c1ccc(C)cc1; 44.2
CC(C)(C)[CH]C(=O)NCC#N: CC(C)(C)[CH-]C(=O)NCC#N; 45.8
CC(C)(C)[CH]C(=O)NCCl: CC(C)(C)[CH-]C(=O)NCCl; 47.1
[CH2]C(=O)OCNC(=O)Cc1ccc(C)cc1: [CH2-]C(=O)OCNC(=O)Cc1ccc(C)cc1; 51.0
[CH2]C(=O)OCNC(=O)Cc1ccccc1: [CH2-]C(=O)OCNC(=O)Cc1ccccc1; 51.4
CC(=O)OCNC(=O)[CH]c1ccc(F)cc1: CC(=O)OCNC(=O)[CH-]c1ccc(F)cc1; 51.9
[CH2]C(=O)OCNC(=O)Cc1ccc(F)cc1: [CH2-]C(=O)OCNC(=O)Cc1ccc(F)cc1; 52.6
[CH2]C(=O)OCNC(=O)Cc1ccc([N+](=O)[O-])cc1: [CH2-]C(=O)OCNC(=O)Cc1ccc([N+](=O)[O-])cc1; 58.4
CC(C)(C)CC(=O)NC[S]: CC(C)(C)CC(=O)NC[S-]; 58.6
CC(C)(C)CC(=O)NC[O]: CC(C)(C)CC(=O)NC[O-]; 59.3
CC(=O)OCNC(=O)[CH]c1ccc([N+](=O)[O-])cc1: CC(=O)OCNC(=O)[CH-]c1ccc([N+](=O)[O-])cc1; 63.5
CC(C)(C)CC(=O)[N]CCc1ccccc1: CC(C)(C)CC(=O)[N-]CCc1ccccc1; 65.7
CC(C)(C)CC(=O)[N]CN: CC(C)(C)CC(=O)[N-]CN; 67.0
CC(C)(C)CC(=O)[N]CO: CC(C)(C)CC(=O)[N-]CO; 70.6
CC(C)(C)CC(=O)[N]CS: CC(C)(C)CC(=O)[N-]CS; 72.1
CC(=O)OC[N]C(=O)Cc1ccc(C)cc1: CC(=O)OC[N-]C(=O)Cc1ccc(C)cc1; 72.2
CC(C)(C)CC(=O)[N]CF: CC(C)(C)CC(=O)[N-]CF; 72.6
CC(=O)OC[N]C(=O)Cc1ccccc1: CC(=O)OC[N-]C(=O)Cc1ccccc1; 72.8
CC(=O)OC[N]C(=O)Cc1ccc(F)cc1: CC(=O)OC[N-]C(=O)Cc1ccc(F)cc1; 75.1
CC(C)(C)CC(=O)[N]CCl: CC(C)(C)CC(=O)[N-]CCl; 77.2
CC(C)(C)CC(=O)[N]CC#N: CC(C)(C)CC(=O)[N-]CC#N; 80.3
CC(=O)OC[N]C(=O)Cc1ccc([N+](=O)[O-])cc1: CC(=O)OC[N-]C(=O)Cc1ccc([N+](=O)[O-])cc1; 81.5